**Calculated bonds broken and formed (gas phase, 298.15 K, bond dissociation enthalpies in kcal/mol, ±0.6 kcal/mol)**

O=CCc1cccc(C(=O)OO)c1 + OO (hydrogen peroxide) → O (water) + O=C(O)Cc1cccc(C(=O)OO)c1
Broken: H-C in O=CCc1cccc(C(=O)OO)c1 89.3, O-O in OO (hydrogen peroxide) 50.1
Formed: H-O in O (water) 118.6, C-O in O=C(O)Cc1cccc(C(=O)OO)c1 109.1
ΔH = 139.4 - 227.7 = -88.3 kcal/mol

O=CCc1cccc(CCl)c1 + S (hydrogen sulfide) → O=CCc1cccc(S)c1 + CCl (chloromethane)
Broken: C-C in O=CCc1cccc(CCl)c1 100.7, S-H in S (hydrogen sulfide) 90.9
Formed: C-S in O=CCc1cccc(S)c1 87.7, C-H in CCl (chloromethane) 99.1
ΔH = 191.6 - 186.8 = 4.8 kcal/mol